Proton affinities, computed (gas phase, 298.15 K, ±2 kJ/mol)

CC1CSC(CN)C1

ion formed	atom	proton affinity (kJ/mol)
CC1CSC(C[NH3+])C1	N	938.6
CC1C[SH+]C(CN)C1	S	885.3

CC1CSC1S(N)(=O)=O

ion formed	atom	proton affinity (kJ/mol)
CC1C[SH+]C1S(N)(=O)=O	S	816.2
CC1CSC1S(N)(=O)=[OH+]	O	810.2

CC1CSCC(OCOCS(C)(=O)=O)C1

ion formed	atom	proton affinity (kJ/mol)
CC1C[SH+]CC(OCOCS(C)(=O)=O)C1	S	881.5

CC1CSCC1C(N)=O

ion formed	atom	proton affinity (kJ/mol)
CC1CSCC1C(N)=[OH+]	O	908.6

CC1CSCCC1C(N)Nc1nc(C(=O)O)no1

ion formed	atom	proton affinity (kJ/mol)
CC1CSCCC1C([NH3+])Nc1nc(C(=O)O)no1	N	913.0
CC1CSCCC1C(N)Nc1[nH+]c(C(=O)O)no1	N	909.9
CC1CSCCC1C(N)Nc1nc(C(=O)O)[nH+]o1	N	867.1
CC1C[SH+]CCC1C(N)Nc1nc(C(=O)O)no1	S	861.8
CC1CSCCC1C(N)Nc1nc(C(O)=[OH+])no1	O	821.6
CC1CSCCC1C(N)Nc1nc(C(=O)[OH2+])no1	O	737.7

CC1CSCCCC1C(=O)O

ion formed	atom	proton affinity (kJ/mol)
CC1CSCCCC1C(O)=[OH+]	O	876.6
CC1C[SH+]CCCC1C(=O)O	S	859.1

CC1CSOC1N

ion formed	atom	proton affinity (kJ/mol)
CC1CSOC1[NH3+]	N	893.9

CC1CSc2c1nnc1sc(C(NO)Oc3ncon3)cc21

ion formed	atom	proton affinity (kJ/mol)
CC1CSc2c1n[nH+]c1sc(C(NO)Oc3ncon3)cc21	N	965.8
CC1CSc2c1[nH+]nc1sc(C(NO)Oc3ncon3)cc21	N	964.5
CC1CSc2c1nnc1sc(C([NH2+]O)Oc3ncon3)cc21	N	863.2
CC1CSc2c1nnc1sc(C(NO)Oc3nco[nH+]3)cc21	N	848.0
CC1CSc2c1nnc1sc(C(NO)Oc3noc[nH+]3)cc21	N	847.3
CC1C[SH+]c2c1nnc1sc(C(NO)Oc3ncon3)cc21	S	797.7

CC1Cc2c(C(C)(C)C)oc(Nc3ncccc3S)c21

ion formed	atom	proton affinity (kJ/mol)
CC1Cc2c(C(C)(C)C)oc(Nc3[nH+]cccc3S)c21	N	976.6
CC1Cc2c(C(C)(C)C)oc([NH2+]c3ncccc3S)c21	N	894.3
CC1Cc2c(C(C)(C)C)oc(Nc3ncccc3[SH2+])c21	S	831.5

CC1Cc2c(ccc3c2CC3)C(C(C)c2ccc(C(N)=O)cn2)C1

ion formed	atom	proton affinity (kJ/mol)
CC1Cc2c(ccc3c2CC3)C(C(C)c2ccc(C(N)=O)c[nH+]2)C1	N	977.0
CC1Cc2c(ccc3c2CC3)C(C(C)c2ccc(C(N)=[OH+])cn2)C1	O	894.0

CC1Cc2c(n[nH]c2C(F)(F)F)CN1

ion formed	atom	proton affinity (kJ/mol)
CC1Cc2c(n[nH]c2C(F)(F)F)C[NH2+]1	N	932.9
CC1Cc2c(C(F)(F)F)[nH][nH+]c2CN1	N	890.7

CC1Cc2c[nH]cc2C1(C=O)P(C)CO

ion formed	atom	proton affinity (kJ/mol)
CC1Cc2c[nH]cc2C1(C=O)[PH+](C)CO	P	969.6
CC1Cc2c[nH]cc2C1(C=[OH+])P(C)CO	O	899.5